# Deprotonation enthalpies (computed, gas phase, 298.15 K, from a machine-learned potential, ±2 kJ/mol)

## O=C(O)n1cnnc1

ion formed: atom; deprotonation enthalpy (kJ/mol)
O=C([O-])n1cnnc1: O; 1314.8

## CC(=O)CSCF

CC(=O)[CH-]SCF: C; 1468.4
[CH2-]C(=O)CSCF: C; 1495.1

## O=C(O)Cc1cccnc1 (3-carboxymethylpyridine)

O=C([O-])Cc1cccnc1: O; 1409.5
O=C(O)[CH-]c1cccnc1: C; 1449.4

## OB(O)OCCl

[O-]B(O)OCCl: O; 1456.7

## CC(C)C1CCC(CN)CC1

CC(C)C1CCC(C[NH-])CC1: N; 1652.0

## OCc1cscc1S

OCc1cscc1[S-]: S; 1383.1

## CC#CCC(=O)CC1CC1

CC#C[CH-]C(=O)CC1CC1: C; 1474.2
CC#CCC(=O)[CH-]C1CC1: C; 1516.8

## CNC(=O)C(N)Br

C[N-]C(=O)C(N)Br: N; 1458.9

## CC(C)C(O)C(O)CF

CC(C)C([O-])C(O)CF: O; 1483.3
CC(C)C(O)C([O-])CF: O; 1491.5

## CN(C)N1C(=O)CC(=O)NC1=O

CN(C)n1c(=O)[cH-]c(=O)[nH]c1=O: C; 1365.0
CN(C)N1C(=O)CC(=O)[N-]C1=O: N; 1399.9